Calculated heats of reaction (isolated molecules, 298.15 K, ±3 kJ/mol):

reaction: type | reaction enthalpy (kJ/mol) | Gibbs energy of reaction (kJ/mol) | log10 K
CC(C)C1C(=O)NC1C=O + [H][H] → CC(C)C1C(=O)NC1CO: hydrogenation of the C=O bond | -82 | -43 | 7.6
CC(C)C1C(=O)NC1C=O + CO → COC(O)C1NC(=O)C1C(C)C: addition of methanol to the carbonyl group | -64 | -8 | 1.5
CC(C)C1C(=O)NC1C=O + O → CC(C)C1C(=O)NC1C(O)O: hydration of the carbonyl group | -44 | 6 | -1.1
CC(C)C1C(=O)NC1C=O + OO → CC(C)C1C(=O)NC1C(=O)O + O: oxidation of the C(=O)-H group with hydrogen peroxide | -368 | -362 | 63.4
CC(C)C1C(=O)NC1C=O + ClCl → CC(C)C1C(=O)NC1(Cl)C=O + Cl: chlorination of a saturated carbon | -125 | -121 | 21.2
CC(C)C1C(=O)NC1C=O + NO → CC(C)C1C(=O)NC1C=NO + O: oxime formation | -59 | -52 | 9.2
CC(C)C1C(=O)NC1C=O + C → CC + CCC1C(=O)NC1C=O: exchange of groups with methane | 20 | 16 | -2.7
CC(C)C1C(=O)NC1C=O + CN → CN=CC1NC(=O)C1C(C)C + O: imine formation with methylamine | -25 | -19 | 3.3
CC(C)C#CCN + ClCl → CC(C)(Cl)C#CCN + Cl: chlorination of a saturated carbon | -126 | -123 | 21.5
CC(C)C#CCN + C → C#CCN + CC(C)C: exchange of groups with methane | 24 | 22 | -3.9
CC(C)C#CCN + ClCl → CC(C#CCN)CCl + Cl: chlorination of a saturated carbon | -119 | -117 | 20.5
CC(C)C#CCN + C → CC + CCC#CCN: exchange of groups with methane | 17 | 12 | -2.2
CC(C)C#CCN + [H][H] → CC(C)C=CCN: hydrogenation of the C#C bond to C=C | -166 | -126 | 22.1
Cc1nnsc1NCc1noc(SCCO)n1 + C → CNc1snnc1C + Cc1noc(SCCO)n1: exchange of groups with methane | 16 | -4 | 0.6
Cc1nnsc1NCc1noc(SCCO)n1 + OO → Cc1nnsc1NCc1noc(S(=O)CCO)n1 + O: oxidation of the sulfur atom with hydrogen peroxide | -176 | -171 | 30.0
Cc1nnsc1NCc1noc(SCCO)n1 + ClCl → Cc1nnsc1NCc1noc(SCC(O)Cl)n1 + Cl: chlorination of a saturated carbon | -124 | -125 | 21.8
Cc1nnsc1NCc1noc(SCCO)n1 → Cc1nnsc1NCc1noc(SCC=O)n1 + [H][H]: loss of hydrogen from the alcohol | 94 | 53 | -9.2
Cc1nnsc1NCc1noc(SCCO)n1 → C=CSc1nc(CNc2snnc2C)no1 + O: loss of water | 55 | 1 | -0.1
Cc1nnsc1NCc1noc(SCCO)n1 + ClCl → OCCSc1nc(CNc2snnc2CCl)no1 + Cl: chlorination of a saturated carbon | -111 | -108 | 18.9
COc1ccc(C(F)Cl)cc1 + C → COc1ccc(C)cc1 + FCCl: exchange of groups with methane | 26 | 14 | -2.4
COc1ccc(C(F)Cl)cc1 + ClCl → COc1ccc(C(F)Cl)cc1Cl + Cl: chlorination of the aromatic ring | -114 | -112 | 19.5
COc1ccc(C(F)Cl)cc1 + O[N+](=O)[O-] → COc1ccc(C(F)Cl)c([N+](=O)[O-])c1 + O: nitration of the aromatic ring with nitric acid | -112 | -104 | 18.2
COc1ccc(C(F)Cl)cc1 + O → COc1ccc(C(O)F)cc1 + Cl: exchange of chlorine for hydroxyl | -14 | -11 | 2.0
COc1ccc(C(F)Cl)cc1 + ClCl → COc1ccc(C(F)Cl)c(Cl)c1 + Cl: chlorination of the aromatic ring | -121 | -118 | 20.6
COc1ccc(C(F)Cl)cc1 + ClCl → COc1ccc(C(F)(Cl)Cl)cc1 + Cl: chlorination of a saturated carbon | -111 | -107 | 18.8
COc1ccc(C(F)Cl)cc1 + ClCl → FC(Cl)c1ccc(OCCl)cc1 + Cl: chlorination of a saturated carbon | -125 | -121 | 21.3
COc1ccc(C(F)Cl)cc1 + O[N+](=O)[O-] → COc1ccc(C(F)Cl)cc1[N+](=O)[O-] + O: nitration of the aromatic ring with nitric acid | -100 | -94 | 16.5